Conformers (computed, isolated molecules, atoms numbered as in the SMILES, hydrogens last, from a machine-learned potential, ±0.1 kcal/mol)

O=C[C@@H](S)/C=C/[N+](=O)[O-]

| conformer | shape | ΔE (kcal/mol) |
| --- | --- | --- |
| 1 | O1-C2-C3-S4 -111°; C2-C3-S4-H12 60°; C2-C3-C5-C6 131°; C5-C6-N7-O8 178° | 0.00 |
| 2 | O1-C2-C3-S4 -119°; C2-C3-S4-H12 61°; C2-C3-C5-C6 -133°; C5-C6-N7-O8 2° | 0.22 |
| 3 | O1-C2-C3-S4 -110°; C2-C3-S4-H12 67°; C2-C3-C5-C6 -9°; C5-C6-N7-O8 -180° | 0.23 |
| 4 | O1-C2-C3-S4 110°; C2-C3-S4-H12 -57°; C2-C3-C5-C6 127°; C5-C6-N7-O8 180° | 0.81 |
| 5 | O1-C2-C3-S4 -120°; C2-C3-S4-H12 -162°; C2-C3-C5-C6 126°; C5-C6-N7-O8 -1° | 1.65 |

14
O=C[C@@H](S)/C=C/[N+](=O)[O-] conformer 1, 0.00 kcal/mol
O 0.05 2.47 0.92
C 0.87 2.04 0.15
C 0.96 0.58 -0.25
S 2.50 -0.05 0.50
C -0.23 -0.21 0.16
C -0.87 -1.01 -0.68
N -2.03 -1.78 -0.24
O -2.57 -2.45 -1.11
O -2.38 -1.71 0.93
H 1.65 2.69 -0.29
H 1.14 0.52 -1.32
H 2.14 0.21 1.76
H -0.58 -0.12 1.18
H -0.64 -1.17 -1.72

14
O=C[C@@H](S)/C=C/[N+](=O)[O-] conformer 2, 0.22 kcal/mol
O 2.33 1.03 -0.56
C 1.33 1.51 -1.03
C -0.07 1.06 -0.65
S -0.87 0.43 -2.15
C -0.05 0.16 0.55
C -0.72 -0.98 0.64
N -0.65 -1.77 1.86
O -0.01 -1.35 2.81
O -1.26 -2.83 1.84
H 1.36 2.29 -1.81
H -0.64 1.96 -0.41
H 0.02 -0.55 -2.36
H 0.54 0.48 1.39
H -1.33 -1.44 -0.12

14
O=C[C@@H](S)/C=C/[N+](=O)[O-] conformer 3, 0.23 kcal/mol
O -1.55 1.70 -0.12
C -0.47 1.90 -0.62
C 0.69 0.93 -0.60
S 1.94 1.68 0.51
C 0.45 -0.49 -0.24
C -0.68 -1.02 0.23
N -0.71 -2.44 0.54
O -1.78 -2.86 0.96
O 0.28 -3.12 0.36
H -0.24 2.86 -1.12
H 1.18 0.99 -1.58
H 1.20 1.56 1.62
H 1.30 -1.16 -0.36
H -1.61 -0.52 0.42

14
O=C[C@@H](S)/C=C/[N+](=O)[O-] conformer 4, 0.81 kcal/mol
O -0.23 -2.64 1.60
C -0.67 -1.86 0.80
C 0.21 -1.04 -0.12
S -0.03 -1.71 -1.80
C -0.23 0.39 -0.14
C 0.61 1.39 0.10
N 0.14 2.77 0.08
O 0.99 3.61 0.32
O -1.03 2.99 -0.16
H -1.75 -1.72 0.65
H 1.25 -1.14 0.19
H 0.33 -2.96 -1.49
H -1.26 0.61 -0.36
H 1.66 1.31 0.33

O=C[C@@H](S)/C=C\c1ccc(C(F)(F)F)cc1

| conformer | shape | ΔE (kcal/mol) |
| --- | --- | --- |
| 1 | O1-C2-C3-S4 -112°; C2-C3-S4-H19 67°; C2-C3-C5-C6 138°; C5-C6-C7-C8 43°; C9-C10-C11-F12 -145° | 0.00 |
| 2 | O1-C2-C3-S4 -112°; C2-C3-S4-H19 67°; C2-C3-C5-C6 138°; C5-C6-C7-C8 43°; C9-C10-C11-F12 -76° | 0.00 |
| 3 | O1-C2-C3-S4 123°; C2-C3-S4-H19 -60°; C2-C3-C5-C6 106°; C5-C6-C7-C8 141°; C9-C10-C11-F12 -166° | 0.45 |
| 4 | O1-C2-C3-S4 122°; C2-C3-S4-H19 -60°; C2-C3-C5-C6 106°; C5-C6-C7-C8 -41°; C9-C10-C11-F12 -20° | 0.45 |
| 5 | O1-C2-C3-S4 125°; C2-C3-S4-H19 70°; C2-C3-C5-C6 107°; C5-C6-C7-C8 141°; C9-C10-C11-F12 -149° | 1.15 |

O=C[C@@H](S)/C=C/c1ccc([N+](=O)[O-])cc1

| conformer | shape | ΔE (kcal/mol) |
| --- | --- | --- |
| 1 | O1-C2-C3-S4 -110°; C2-C3-S4-H18 61°; C2-C3-C5-C6 132°; C5-C6-C7-C8 -167°; C9-C10-N11-O12 0° | 0.00 |
| 2 | O1-C2-C3-S4 -110°; C2-C3-S4-H18 60°; C2-C3-C5-C6 131°; C5-C6-C7-C8 -1°; C9-C10-N11-O12 180° | 0.03 |
| 3 | O1-C2-C3-S4 108°; C2-C3-S4-H18 -54°; C2-C3-C5-C6 131°; C5-C6-C7-C8 20°; C9-C10-N11-O12 -179° | 0.55 |
| 4 | O1-C2-C3-S4 -119°; C2-C3-S4-H18 -163°; C2-C3-C5-C6 128°; C5-C6-C7-C8 -166°; C9-C10-N11-O12 180° | 1.55 |

O=C[C@@H](S)/C=C\c1ccc([N+](=O)[O-])cc1

| conformer | shape | ΔE (kcal/mol) |
| --- | --- | --- |
| 1 | O1-C2-C3-S4 -112°; C2-C3-S4-H18 67°; C2-C3-C5-C6 138°; C5-C6-C7-C8 42°; C9-C10-N11-O12 -180° | 0.00 |
| 2 | O1-C2-C3-S4 107°; C2-C3-S4-H18 -57°; C2-C3-C5-C6 138°; C5-C6-C7-C8 -142°; C9-C10-N11-O12 -1° | 0.32 |
| 3 | O1-C2-C3-S4 124°; C2-C3-S4-H18 -59°; C2-C3-C5-C6 105°; C5-C6-C7-C8 -40°; C9-C10-N11-O12 180° | 0.52 |

O=C[C@@H]([SiH3])/C=C/C1CCC1

| conformer | shape | ΔE (kcal/mol) |
| --- | --- | --- |
| 1 | O1-C2-C3-Si4 -101°; C2-C3-C5-C6 146°; C5-C6-C7-C8 -130° | 0.00 |
| 2 | O1-C2-C3-Si4 91°; C2-C3-C5-C6 137°; C5-C6-C7-C8 129° | 0.63 |
| 3 | O1-C2-C3-Si4 3°; C2-C3-C5-C6 -34°; C5-C6-C7-C8 128° | 1.25 |
| 4 | O1-C2-C3-Si4 -5°; C2-C3-C5-C6 121°; C5-C6-C7-C8 -116° | 1.98 |

O=C[C@@H]([SiH3])/C=C\C1CCC1

| conformer | shape | ΔE (kcal/mol) |
| --- | --- | --- |
| 1 | O1-C2-C3-Si4 -100°; C2-C3-C5-C6 157°; C5-C6-C7-C8 125° | 0.00 |
| 2 | O1-C2-C3-Si4 90°; C2-C3-C5-C6 153°; C5-C6-C7-C8 123° | 0.65 |
| 3 | O1-C2-C3-Si4 -100°; C2-C3-C5-C6 157°; C5-C6-C7-C8 126° | 1.10 |
| 4 | O1-C2-C3-Si4 24°; C2-C3-C5-C6 -47°; C5-C6-C7-C8 122° | 1.43 |
| 5 | O1-C2-C3-Si4 90°; C2-C3-C5-C6 146°; C5-C6-C7-C8 -176° | 2.43 |